Bond strengths of CC(=O)CNS(=O)(=O)CC(C)C, computed (gas phase, 298.15 K, machine-learned potential, ±0.5 kcal/mol):

{"bond": "N-S", "radicals_formed": "CC(=O)C[NH] + CC(C)C[S](=O)=O", "bond_dissociation_enthalpy_kcal_per_mol": 74.0}
{"bond": "C-S", "radicals_formed": "CC(=O)CN[S](=O)=O + [CH2]C(C)C", "bond_dissociation_enthalpy_kcal_per_mol": 74.8}
{"bond": "C-C", "radicals_formed": "C[C]=O + [CH2]NS(=O)(=O)CC(C)C", "bond_dissociation_enthalpy_kcal_per_mol": 79.6}
{"bond": "C-H", "radicals_formed": "CC(=O)[CH]NS(=O)(=O)CC(C)C + [H]", "bond_dissociation_enthalpy_kcal_per_mol": 82.4}
{"bond": "C-N", "radicals_formed": "[CH2]C(C)=O + CC(C)CS([NH])(=O)=O", "bond_dissociation_enthalpy_kcal_per_mol": 83.4}
{"bond": "C-C", "radicals_formed": "C[CH]CS(=O)(=O)NCC(C)=O + [CH3]", "bond_dissociation_enthalpy_kcal_per_mol": 86.5}
{"bond": "C-C", "radicals_formed": "[CH3] + CC(C)CS(=O)(=O)NC[C]=O", "bond_dissociation_enthalpy_kcal_per_mol": 86.6}
{"bond": "C-C", "radicals_formed": "[CH2]S(=O)(=O)NCC(C)=O + C[CH]C", "bond_dissociation_enthalpy_kcal_per_mol": 90.4}
{"bond": "C-H", "radicals_formed": "C[C](C)CS(=O)(=O)NCC(C)=O + [H]", "bond_dissociation_enthalpy_kcal_per_mol": 95.1}
{"bond": "C-H", "radicals_formed": "[CH2]C(=O)CNS(=O)(=O)CC(C)C + [H]", "bond_dissociation_enthalpy_kcal_per_mol": 96.6}
{"bond": "C-H", "radicals_formed": "CC(=O)CNS(=O)(=O)[CH]C(C)C + [H]", "bond_dissociation_enthalpy_kcal_per_mol": 98.6}
{"bond": "C-H", "radicals_formed": "[CH2]C(C)CS(=O)(=O)NCC(C)=O + [H]", "bond_dissociation_enthalpy_kcal_per_mol": 102.1}
{"bond": "N-H", "radicals_formed": "CC(=O)C[N]S(=O)(=O)CC(C)C + [H]", "bond_dissociation_enthalpy_kcal_per_mol": 103.4}